Calculated bonds broken and formed (isolated molecules, 298.15 K, bond dissociation enthalpies in kJ/mol, ±2 kJ/mol)

CC(C)(C)c1ncccc1Br + C (methane) → Cc1ncccc1Br + CC(C)C (isobutane); broken C-C in CC(C)(C)c1ncccc1Br 388.4, C-H in C (methane) 438.0; formed C-C in Cc1ncccc1Br 425.3, C-H in CC(C)C (isobutane) 404.9; ΔH 826.4 - 830.2 = -3.8 kJ/mol

CC(C)c1cccnc1C(=O)O + CCl (chloromethane) → C (methane) + CC(C)(Cl)c1cccnc1C(=O)O; broken H-C in CC(C)c1cccnc1C(=O)O 378.6, C-Cl in CCl (chloromethane) 349.7; formed H-C in C (methane) 438.0, C-Cl in CC(C)(Cl)c1cccnc1C(=O)O 299.5; ΔH 728.3 - 737.5 = -9.2 kJ/mol

CC(C)c1cccnc1C=O + O (water) → CO (methanol) + CCc1cccnc1C=O; broken C-C in CC(C)c1cccnc1C=O 316.3, O-H in O (water) 496.4; formed C-O in CO (methanol) 384.1, C-H in CCc1cccnc1C=O 365.6; ΔH 812.7 - 749.7 = 63.0 kJ/mol

CC(C)c1cccnc1CO + CCl (chloromethane) → CCO (ethanol) + CC(C)c1cccnc1Cl; broken C-C in CC(C)c1cccnc1CO 402.6, C-Cl in CCl (chloromethane) 349.7; formed C-C in CCO (ethanol) 363.9, C-Cl in CC(C)c1cccnc1Cl 382.3; ΔH 752.3 - 746.2 = 6.1 kJ/mol